Torsional energies (computed, gas phase, the rest relaxed at each angle, atoms numbered as in the SMILES, hydrogens last, ±0.004 eV)

**C[S@@](=O)Cc1ccc(C#N)cc1**

| C1-S2-C4-C5 angle (degrees) | relative energy (eV) |
| --- | --- |
| 0 | 0.183 |
| 15 | 0.179 |
| 30 | 0.132 |
| 45 | 0.075 |
| 60 | 0.039 |
| 75 | 0.041 |
| 90 | 0.082 |
| 105 | 0.141 |
| 120 | 0.181 |
| 135 | 0.171 |
| 150 | 0.119 |
| 165 | 0.060 |
| 180 | 0.032 |
| 195 | 0.050 |
| 210 | 0.105 |
| 225 | 0.171 |
| 240 | 0.214 |
| 255 | 0.189 |
| 270 | 0.111 |
| 285 | 0.037 |
| 300 | 0.000 |
| 315 | 0.010 |
| 330 | 0.065 |
| 345 | 0.138 |

**COC=C=CC(F)(F)F**

| C1-O2-C3-C4 angle (degrees) | relative energy (eV) |
| --- | --- |
| 0 | 0.000 |
| 15 | 0.017 |
| 30 | 0.071 |
| 45 | 0.147 |
| 60 | 0.216 |
| 75 | 0.253 |
| 90 | 0.253 |
| 105 | 0.230 |
| 120 | 0.201 |
| 135 | 0.175 |
| 150 | 0.162 |
| 165 | 0.160 |
| 180 | 0.162 |
| 195 | 0.160 |
| 210 | 0.162 |
| 225 | 0.175 |
| 240 | 0.201 |
| 255 | 0.230 |
| 270 | 0.253 |
| 285 | 0.253 |
| 300 | 0.216 |
| 315 | 0.147 |
| 330 | 0.071 |
| 345 | 0.017 |

**C=Cc1ccno1**

| C1-C2-C3-C4 angle (degrees) | relative energy (eV) |
| --- | --- |
| 0 | 0.036 |
| 15 | 0.041 |
| 30 | 0.057 |
| 45 | 0.088 |
| 60 | 0.132 |
| 75 | 0.178 |
| 90 | 0.210 |
| 105 | 0.207 |
| 120 | 0.160 |
| 135 | 0.098 |
| 150 | 0.045 |
| 165 | 0.011 |
| 180 | 0.000 |
| 195 | 0.011 |
| 210 | 0.045 |
| 225 | 0.098 |
| 240 | 0.160 |
| 255 | 0.207 |
| 270 | 0.210 |
| 285 | 0.178 |
| 300 | 0.132 |
| 315 | 0.088 |
| 330 | 0.057 |
| 345 | 0.041 |

**ClCc1cccc(-c2cccs2)c1**

| Cl1-C2-C3-C4 angle (degrees) | relative energy (eV) |
| --- | --- |
| 0 | 0.054 |
| 15 | 0.050 |
| 30 | 0.039 |
| 45 | 0.026 |
| 60 | 0.014 |
| 75 | 0.004 |
| 90 | 0.000 |
| 105 | 0.002 |
| 120 | 0.008 |
| 135 | 0.017 |
| 150 | 0.028 |
| 165 | 0.039 |
| 180 | 0.044 |
| 195 | 0.039 |
| 210 | 0.028 |
| 225 | 0.017 |
| 240 | 0.008 |
| 255 | 0.002 |
| 270 | 0.000 |
| 285 | 0.004 |
| 300 | 0.014 |
| 315 | 0.026 |
| 330 | 0.039 |
| 345 | 0.050 |